## Bond dissociation enthalpies, calculated (isolated molecules, 298.15 K, ±0.5 kcal/mol)

### Cn1nc(O)c2c1C(S(C)(=O)=O)CC(C=NO)C2

bond: radicals formed; bond dissociation enthalpy (kcal/mol)
- C-N: methyl radical, [CH3] + CS(=O)(=O)C1CC(C=NO)CC2=C1[N]N=C2O; 81.9
- C-O: Cn1n[c]c2c1C(S(C)(=O)=O)CC(C=NO)C2 + hydroxyl radical, [OH]; 117.7
- C-S: Cn1nc(O)c2c1[CH]CC(C=NO)C2 + C[S](=O)=O; 58.6
- C-S: Cn1nc(O)c2c1C([S](=O)=O)CC(C=NO)C2 + methyl radical, [CH3]; 69.9
- C-C: Cn1nc(O)c2c1C(S(C)(=O)=O)C[CH]C2 + [CH]=NO; 93.4
- N-O: Cn1nc(O)c2c1C(S(C)(=O)=O)CC(C=[N])C2 + hydroxyl radical, [OH]; 62.0
- C-H: [CH2]n1nc(O)c2c1C(S(C)(=O)=O)CC(C=NO)C2 + hydrogen atom, [H]; 92.8
- O-H: Cn1nc([O])c2c1C(S(C)(=O)=O)CC(C=NO)C2 + hydrogen atom, [H]; 85.7
- C-H: Cn1nc(O)c2c1[C](S(C)(=O)=O)CC(C=NO)C2 + hydrogen atom, [H]; 89.9
- C-H: [CH2]S(=O)(=O)C1CC(C=NO)Cc2c(O)nn(C)c21 + hydrogen atom, [H]; 103.7
- C-H: Cn1nc(O)c2c1C(S(C)(=O)=O)[CH]C(C=NO)C2 + hydrogen atom, [H]; 97.4
- C-H: Cn1nc(O)c2c1C(S(C)(=O)=O)C[C](C=NO)C2 + hydrogen atom, [H]; 85.1
- C-H: Cn1nc(O)c2c1C(S(C)(=O)=O)CC([C]=NO)C2 + hydrogen atom, [H]; 104.8
- O-H: Cn1nc(O)c2c1C(S(C)(=O)=O)CC(C=N[O])C2 + hydrogen atom, [H]; 84.7
- C-H: Cn1nc(O)c2c1C(S(C)(=O)=O)CC(C=NO)[CH]2 + hydrogen atom, [H]; 89.1

### Cn1ncc(Cl)n1

- C-N: methyl radical, [CH3] + ClC1=N[N]N=C1; 95.2
- C-Cl: Cn1n[c]cn1 + chlorine atom, [Cl]; 100.6
- C-H: [CH2]n1ncc(Cl)n1 + hydrogen atom, [H]; 94.6
- C-H: Cn1n[c]c(Cl)n1 + hydrogen atom, [H]; 121.2